# Heats of reaction (calculated, isolated molecules, 298.15 K, from a machine-learned potential, ±0.04 eV)

reaction	ΔH (eV)
C=CC(C=O)c1ccc(C)cc1 + NO = C=CC(C=NO)c1ccc(C)cc1 + O	-0.574
C=CC(C=O)c1ccc(C)cc1 + ClCl = C=CC(C=O)c1ccc(C)cc1Cl + Cl	-1.292
C=CC(C=O)c1ccc(C)cc1 + CN = C=CC(C=NC)c1ccc(C)cc1 + O	-0.234
C=CC(C=O)c1ccc(C)cc1 + O[N+](=O)[O-] = C=CC(C=O)c1ccc(C)cc1[N+](=O)[O-] + O	-1.224
CC(C1CSCO1)C1Cc2c(ccc3n[nH]cc23)CO1 + O[N+](=O)[O-] = CC(C1CSCO1)C1Cc2c(cc([N+](=O)[O-])c3n[nH]cc23)CO1 + O	-1.119
CC(C1CSCO1)C1Cc2c(ccc3n[nH]cc23)CO1 + OO = CC(C1Cc2c(ccc3n[nH]cc23)CO1)C1CS(=O)CO1 + O	-2.160
CC(C1CSCO1)C1Cc2c(ccc3n[nH]cc23)CO1 + C = CC1CSCO1 + CCC1Cc2c(ccc3n[nH]cc23)CO1	0.147
CC(C1CSCO1)C1Cc2c(ccc3n[nH]cc23)CO1 + ClCl = CC(C1CSCO1)C1Cc2c(ccc3n[nH]cc23)C(Cl)O1 + Cl	-1.499
N#CCNc1ncc2ccccc2c1C(N)=O + O[N+](=O)[O-] = N#CCNc1ncc2c([N+](=O)[O-])cccc2c1C(N)=O + O	-1.065
N#CCNc1ncc2ccccc2c1C(N)=O + C = CC#N + CNc1ncc2ccccc2c1C(N)=O	0.005
N#CCNc1ncc2ccccc2c1C(N)=O + ClCl = N#CC(Cl)Nc1ncc2ccccc2c1C(N)=O + Cl	-1.156
N#CCNc1ncc2ccccc2c1C(N)=O + O = N + N#CCNc1ncc2ccccc2c1C(=O)O	0.037
CC(=O)Nc1cc2cccc(C(N)=O)c2[nH]1 + C = CC + NC(=O)c1cccc2cc(NC=O)[nH]c12	0.396
CC(=O)Nc1cc2cccc(C(N)=O)c2[nH]1 + ClCl = NC(=O)c1cccc2cc(NC(=O)CCl)[nH]c12 + Cl	-1.157
CC(=O)Nc1cc2cccc(C(N)=O)c2[nH]1 + O[N+](=O)[O-] = CC(=O)Nc1cc2cc([N+](=O)[O-])cc(C(N)=O)c2[nH]1 + O	-1.410
CC(=O)Nc1cc2cccc(C(N)=O)c2[nH]1 + ClCl = CC(=O)Nc1cc2ccc(Cl)c(C(N)=O)c2[nH]1 + Cl	-1.168